Conformers (calculated, isolated molecules, atoms numbered as in the SMILES, hydrogens last, from a machine-learned potential, ±0.004 eV):

Cc1ccc(C(F)(F)F)c([C@H](C)CN(C)C)c1C:

conformer	shape	ΔE (eV)
1	C4-C5-C6-F7 123°; C5-C10-C11-C12 -121°; C10-C11-C13-N14 -178°; C11-C13-N14-C15 67°	0.000
2	C4-C5-C6-F7 -4°; C5-C10-C11-C12 -105°; C10-C11-C13-N14 -121°; C11-C13-N14-C15 -68°	0.049
3	C4-C5-C6-F7 -125°; C5-C10-C11-C12 -106°; C10-C11-C13-N14 -79°; C11-C13-N14-C15 -162°	0.074

N#CCCC=S:

conformer	shape	ΔE (eV)
1	C2-C3-C4-C5 -62°; C3-C4-C5-S6 -116°	0.000
2	C2-C3-C4-C5 -175°; C3-C4-C5-S6 -113°	0.018
3	C2-C3-C4-C5 64°; C3-C4-C5-S6 -124°	0.036

11
N#CCCC=S conformer 1, 0.000 eV
N -2.233 -1.599 -0.349
C -1.139 -1.259 -0.499
C 0.244 -0.803 -0.649
C 0.664 0.139 0.490
C -0.175 1.379 0.515
S 0.378 2.871 0.253
H 0.342 -0.297 -1.609
H 0.894 -1.676 -0.666
H 1.710 0.409 0.361
H 0.550 -0.385 1.441
H -1.235 1.221 0.710

11
N#CCCC=S conformer 2, 0.018 eV
N -0.947 3.005 -0.399
C -0.356 2.012 -0.395
C 0.368 0.742 -0.369
C -0.468 -0.365 0.292
C 0.345 -1.616 0.407
S 0.061 -2.986 -0.394
H 0.618 0.460 -1.391
H 1.304 0.891 0.170
H -0.760 -0.035 1.291
H -1.366 -0.556 -0.289
H 1.202 -1.554 1.077

11
N#CCCC=S conformer 3, 0.036 eV
N -1.737 -2.142 -0.014
C -1.413 -1.036 -0.107
C -0.984 0.358 -0.214
C 0.376 0.594 0.458
C 1.471 -0.171 -0.216
S 2.462 -1.214 0.509
H -0.940 0.623 -1.271
H -1.742 0.988 0.249
H 0.601 1.661 0.380
H 0.335 0.326 1.512
H 1.571 0.012 -1.287

N[C@H]1CC[C@H](CO)CNC1:

conformer	shape	ΔE (eV)
1	H11-N1-C2-C3 62°; C4-C5-C6-O7 -69°; C5-C6-O7-H21 -178°	0.000
2	H11-N1-C2-C3 170°; C4-C5-C6-O7 63°; C5-C6-O7-H21 63°	0.037
3	H11-N1-C2-C3 -59°; C4-C5-C6-O7 -70°; C5-C6-O7-H21 -85°	0.042
4	H11-N1-C2-C3 170°; C4-C5-C6-O7 66°; C5-C6-O7-H21 -178°	0.042
5	H11-N1-C2-C3 -61°; C4-C5-C6-O7 168°; C5-C6-O7-H21 176°	0.059

N[C@H]1CC[C@@H](CO)CNC1:

conformer	shape	ΔE (eV)
1	H11-N1-C2-C3 -55°; C4-C5-C6-O7 60°; C5-C6-O7-H21 42°; hydrogen bond O7-H···N9 1.95 Å	0.000
2	H11-N1-C2-C3 46°; C4-C5-C6-O7 61°; C5-C6-O7-H21 -63°	0.026
3	H11-N1-C2-C3 64°; C4-C5-C6-O7 60°; C5-C6-O7-H21 41°; hydrogen bond O7-H···N9 1.96 Å	0.028
4	H11-N1-C2-C3 57°; C4-C5-C6-O7 -179°; C5-C6-O7-H21 178°	0.060
5	H11-N1-C2-C3 58°; C4-C5-C6-O7 -63°; C5-C6-O7-H21 -61°	0.062